Calculated reaction enthalpies from bond strengths (gas phase, 298.15 K, bond dissociation enthalpies in kJ/mol, ±2 kJ/mol):

FC(F)(F)c1ncsn1 + hydrogen fluoride (F) -> fluorine (FF) + FC(F)c1ncsn1
Broken: F-C in FC(F)(F)c1ncsn1 497.7, F-H in hydrogen fluoride (F) 570.3
Formed: F-F in fluorine (FF) 160.4, C-H in FC(F)c1ncsn1 401.7
ΔH = 1068.0 - 562.1 = 505.9 kJ/mol